# Bond lengths and angles (calculated, isolated molecules, atoms numbered as in the SMILES, hydrogens last)

## C#CC[C@@H]1NC(=O)[C@@H]1C(=C)C

| bond | length (Å) |
| --- | --- |
| C1#C2 | 1.205 |
| C2-C3 | 1.461 |
| C3-C4 | 1.522 |
| C4-N5 | 1.459 |
| N5-C6 | 1.366 |
| C6=O7 | 1.202 |
| C6-C8 | 1.541 |
| C8-C9 | 1.496 |
| C9=C10 | 1.335 |
| C9-C11 | 1.501 |
| C8-C4 | 1.569 |

| angle | value (degrees) |
| --- | --- |
| C1-C2-C3 | 177.5 |
| C2-C3-C4 | 110.5 |
| C3-C4-N5 | 113.6 |
| C3-C4-C8 | 117.2 |
| N5-C4-C8 | 87.0 |
| C4-N5-C6 | 96.2 |
| N5-C6-O7 | 132.8 |
| N5-C6-C8 | 91.5 |
| O7-C6-C8 | 135.7 |
| C6-C8-C9 | 118.9 |
| C6-C8-C4 | 85.1 |
| C9-C8-C4 | 118.8 |
| C8-C9-C10 | 122.0 |
| C8-C9-C11 | 115.4 |

## C[C@@H]1C[C@@H]2C[C@@H](CO)S[C@@H]2C1

| bond | length (Å) |
| --- | --- |
| C1-C2 | 1.517 |
| C2-C3 | 1.526 |
| C3-C4 | 1.528 |
| C4-C5 | 1.520 |
| C5-C6 | 1.523 |
| C6-C7 | 1.524 |
| C7-O8 | 1.411 |
| C6-S9 | 1.826 |
| S9-C10 | 1.829 |
| C10-C11 | 1.544 |
| C11-C2 | 1.535 |
| C10-C4 | 1.551 |

| angle | value (degrees) |
| --- | --- |
| C1-C2-C3 | 114.8 |
| C1-C2-C11 | 113.7 |
| C3-C2-C11 | 102.4 |
| C2-C3-C4 | 103.5 |
| C3-C4-C5 | 116.0 |
| C3-C4-C10 | 103.6 |
| C5-C4-C10 | 109.4 |
| C4-C5-C6 | 108.2 |
| C5-C6-C7 | 114.0 |
| C5-C6-S9 | 105.0 |
| C7-C6-S9 | 109.6 |
| C6-C7-O8 | 113.0 |
| C6-S9-C10 | 95.4 |
| S9-C10-C11 | 113.5 |

## C=CCOc1cccc(/C=N\O)c1C=O

| bond | length (Å) |
| --- | --- |
| C1=C2 | 1.331 |
| C2-C3 | 1.490 |
| C3-O4 | 1.425 |
| O4-C5 | 1.358 |
| C5:C6 | 1.391 |
| C6:C7 | 1.391 |
| C7:C8 | 1.385 |
| C8:C9 | 1.395 |
| C9-C10 | 1.480 |
| C10=N11 | 1.278 |
| N11-O12 | 1.404 |
| C9:C13 | 1.404 |
| C13-C14 | 1.480 |
| C14=O15 | 1.214 |
| C13:C5 | 1.409 |

| angle | value (degrees) |
| --- | --- |
| C1-C2-C3 | 123.2 |
| C2-C3-O4 | 107.3 |
| C3-O4-C5 | 117.7 |
| O4-C5-C6 | 123.4 |
| O4-C5-C13 | 116.1 |
| C6-C5-C13 | 120.5 |
| C5-C6-C7 | 119.2 |
| C6-C7-C8 | 121.2 |
| C7-C8-C9 | 120.1 |
| C8-C9-C10 | 119.0 |
| C8-C9-C13 | 119.7 |
| C10-C9-C13 | 121.2 |
| C9-C10-N11 | 127.5 |
| C10-N11-O12 | 112.6 |

## NC[C@@H]1CC[C@@H](S)C1

| bond | length (Å) |
| --- | --- |
| N1-C2 | 1.461 |
| C2-C3 | 1.519 |
| C3-C4 | 1.548 |
| C4-C5 | 1.533 |
| C5-C6 | 1.525 |
| C6-S7 | 1.824 |
| C6-C8 | 1.528 |
| C8-C3 | 1.541 |

| angle | value (degrees) |
| --- | --- |
| N1-C2-C3 | 110.5 |
| C2-C3-C4 | 112.2 |
| C2-C3-C8 | 112.3 |
| C4-C3-C8 | 105.6 |
| C3-C4-C5 | 105.6 |
| C4-C5-C6 | 104.3 |
| C5-C6-S7 | 112.6 |
| C5-C6-C8 | 102.4 |
| S7-C6-C8 | 107.8 |
| C6-C8-C3 | 105.3 |

## NC[C@@H]1CC[C@H](S)C1

| bond | length (Å) |
| --- | --- |
| N1-C2 | 1.466 |
| C2-C3 | 1.524 |
| C3-C4 | 1.539 |
| C4-C5 | 1.525 |
| C5-C6 | 1.530 |
| C6-S7 | 1.822 |
| C6-C8 | 1.537 |
| C8-C3 | 1.553 |

| angle | value (degrees) |
| --- | --- |
| N1-C2-C3 | 111.8 |
| C2-C3-C4 | 113.3 |
| C2-C3-C8 | 114.3 |
| C4-C3-C8 | 105.4 |
| C3-C4-C5 | 104.5 |
| C4-C5-C6 | 103.2 |
| C5-C6-S7 | 112.8 |
| C5-C6-C8 | 103.2 |
| S7-C6-C8 | 113.5 |
| C6-C8-C3 | 106.2 |